**Vibrations (calculated, isolated molecules, harmonic)**

O=C(O)CC=C=CF, C5H5FO2

Vibrational wavenumbers, cm⁻¹: 37, 48, 95, 166, 233, 332, 425, 514, 525, 602, 646, 666, 765, 865, 900, 946, 1019, 1098, 1161, 1195, 1220, 1293, 1334, 1403, 1457, 1474, 1821, 2046, 3046, 3121, 3165, 3225, 3770
Zero-point energy: 58.1 kcal/mol
Entropy at 298.15 K (vibrations below 60 cm^-1 counted as 60): 382.6 J/(mol K)
Rotational constants (GHz): 7.204, 0.718, 0.682

O=C(O)CC=C=Cc1ccc(C(F)(F)F)cc1, C12H9F3O2

Vibrational wavenumbers, cm⁻¹: 4, 8, 28, 44, 55, 86, 117, 166, 189, 232, 281, 303, 321, 405, 408, 412, 424, 501, 507, 523, 578, 585, 600, 632, 642, 665, 670, 734, 768, 777, 840, 853, 868, 887, 903, 930, 978, 1002, 1035, 1046, 1090, 1129, 1140, 1160, 1175, 1204, 1206, 1218, 1224, 1293, 1308, 1339, 1349, 1359, 1404, 1432, 1461, 1478, 1560, 1626, 1665, 1818, 2021, 3063, 3110, 3154, 3155, 3179, 3183, 3210, 3212, 3771
Zero-point energy: 116.8 kcal/mol
Entropy at 298.15 K (vibrations below 60 cm^-1 counted as 60): 532.4 J/(mol K)
Rotational constants (GHz): 0.942, 0.178, 0.157